# Isomers (calculated, gas phase, 298.15 K)

## C12H13NO4 (±0.3 kcal/mol)

isomer	relative enthalpy (kcal/mol)
COC(=O)CC(=O)O/N=C\c1ccc(C)cc1	3.1
COC(=O)CC(=O)O/N=C/c1ccc(C)cc1	0.0

## C13H14O4 (±0.3 kcal/mol)

isomer	relative enthalpy (kcal/mol)
COC(=O)[C@H]1CC[C@H]1C(=O)Oc1ccccc1	0.6
COC(=O)[C@H]1CC[C@@H]1C(=O)Oc1ccccc1	0.0

## C8H10 (±0.18 kcal/mol)

isomer	relative enthalpy (kcal/mol)
C#C[C@H]1C[C@H]1/C=C\C	2.3
C#C[C@H]1C[C@@H]1/C=C\C	1.8
C#C[C@H]1C[C@@H]1/C=C/C	0.5
C#C[C@H]1C[C@H]1/C=C/C	0.0

## C6H12N6O3 (±0.2 kcal/mol)

isomer	relative enthalpy (kcal/mol)
CO[C@H](CO)[C@H](N/C=N\O)n1ncnn1	1.7
CO[C@H](CO)[C@H](N/C=N/O)n1ncnn1	0.8
CO[C@H](CO)[C@@H](N/C=N/O)n1ncnn1	0.8
CO[C@H](CO)[C@@H](N/C=N\O)n1ncnn1	0.0

## C6H7NO2 (±0.4 kcal/mol)

isomer	relative enthalpy (kcal/mol)
O=[N+]([O-])[C@H]1C=C1C1CC1	126.1
C#C[C@H]1C(=O)N[C@@H]1OC	55.5
NC(=O)C=C=C[C@H]1CO1	50.1
C#CC/N=C/CC(=O)O	40.6
C=CN(C#CC)C(=O)O	36.6
C=CCC(=O)OCC#N	18.0
CC(=O)OC/C=C/C#N	9.5
COc1cc[nH]c(=O)c1	0.0

## C5H7BrO2 (±0.18 kcal/mol)

isomer	relative enthalpy (kcal/mol)
COC(=O)/C=C\CBr	1.1
COC(=O)/C=C/CBr	0.0

## C5H10N2O (±0.18 kcal/mol)

isomer	relative enthalpy (kcal/mol)
C1C[C@H]2CON[C@@H]2N1	17.9
C1C[C@H]2CON[C@H]2N1	0.0

## C5H8N2O4 (±0.5 kcal/mol)

isomer	relative enthalpy (kcal/mol)
CO/C(CC=O)=N/C[N+](=O)[O-]	13.9
COC(=O)C/C=N/C[N+](=O)[O-]	3.8
CC(=O)OC/C=N/C[N+](=O)[O-]	2.6
CC(=O)OC/N=C/C[N+](=O)[O-]	0.0